Relaxed molecules, computed positions (Å). Atoms in no particular order

20
C6H13N
C -0.427 1.010 1.273
H 0.802 2.770 0.835
H -2.200 -0.859 0.525
H 1.944 -0.080 0.817
H -0.332 0.998 -0.907
H -1.356 1.577 1.291
H 1.470 -1.351 -1.365
H 1.413 1.897 2.249
C 1.473 0.754 0.297
C 0.021 0.383 -0.061
C 0.906 1.789 1.294
H -0.449 0.243 2.047
N -0.275 -1.016 -0.269
H 2.124 1.108 -0.498
H 0.204 -2.564 -1.584
H -1.922 -2.278 -0.490
H 0.054 -0.978 -2.371
C 0.396 -1.499 -1.462
H -2.138 -0.685 -1.243
C -1.707 -1.216 -0.378

SMILES: CN(C)C1CCC1

---

28
C14H13N
H 1.165 -5.419 -0.301
H -1.015 -1.943 1.918
C 0.383 -4.822 -0.778
H -0.160 0.205 -0.085
C -1.036 2.073 1.778
N 0.922 4.559 -1.121
H 0.298 -2.068 -0.902
C -0.122 -3.800 0.202
C -1.095 0.726 1.816
C 1.474 3.419 -0.701
C 0.893 2.568 0.231
H -0.524 -4.205 1.124
C -0.106 -2.473 0.020
H 1.418 1.679 0.549
C -0.917 4.104 0.359
H 1.710 -3.392 -3.953
H -1.629 0.276 2.646
H 2.437 3.173 -1.129
H -1.568 2.622 2.545
C -0.350 2.898 0.777
C 0.906 -4.263 -2.021
H -0.695 5.814 -0.918
C 1.333 -3.793 -3.045
C -0.570 -0.196 0.834
H -1.869 4.428 0.756
C -0.602 -1.533 1.001
H -0.421 -5.522 -1.014
C -0.257 4.883 -0.581

SMILES: C#CC/C=C/C=C/C=C\c1ccncc1